## Bond lengths and angles, computed (isolated molecules, atoms numbered as in the SMILES, hydrogens last)

### C#CC[C@@H]1C(=O)NC(=O)[C@@H]1Oc1ccccc1

bond: length (Å)
- C1#C2: 1.205
- C2-C3: 1.460
- C3-C4: 1.524
- C4-C5: 1.520
- C5=O6: 1.202
- C5-N7: 1.387
- N7-C8: 1.382
- C8=O9: 1.204
- C8-C10: 1.538
- C10-O11: 1.414
- O11-C12: 1.377
- C12:C13: 1.389
- C13:C14: 1.394
- C14:C15: 1.388
- C15:C16: 1.393
- C16:C17: 1.387
- C10-C4: 1.531
- C17:C12: 1.391
- C1-H18: 1.062
- C3-H19: 1.089
- C3-H20: 1.089
- C4-H21: 1.093
- N7-H22: 1.008
- C10-H23: 1.089
- C13-H24: 1.080
- C14-H25: 1.081
- C15-H26: 1.080
- C16-H27: 1.081
- C17-H28: 1.080

angle: value (degrees)
- C1-C2-C3: 177.9
- C2-C3-C4: 111.2
- C3-C4-C5: 112.7
- C3-C4-C10: 116.1
- C5-C4-C10: 104.3
- C4-C5-O6: 127.8
- C4-C5-N7: 106.8
- O6-C5-N7: 125.4
- C5-N7-C8: 114.4
- N7-C8-O9: 125.6
- N7-C8-C10: 106.6
- O9-C8-C10: 127.8
- C8-C10-O11: 108.8
- C8-C10-C4: 103.5

### C#CC[C@@H]1C(=O)NC(=O)[C@H]1Oc1ccccc1

bond: length (Å)
- C1#C2: 1.205
- C2-C3: 1.462
- C3-C4: 1.527
- C4-C5: 1.520
- C5=O6: 1.202
- C5-N7: 1.384
- N7-C8: 1.383
- C8=O9: 1.202
- C8-C10: 1.534
- C10-O11: 1.405
- O11-C12: 1.376
- C12:C13: 1.392
- C13:C14: 1.386
- C14:C15: 1.393
- C15:C16: 1.388
- C16:C17: 1.394
- C10-C4: 1.525
- C17:C12: 1.389
- C1-H18: 1.062
- C3-H19: 1.090
- C3-H20: 1.090
- C4-H21: 1.092
- N7-H22: 1.008
- C10-H23: 1.095
- C13-H24: 1.080
- C14-H25: 1.081
- C15-H26: 1.080
- C16-H27: 1.081
- C17-H28: 1.079

angle: value (degrees)
- C1-C2-C3: 177.1
- C2-C3-C4: 111.7
- C3-C4-C5: 112.2
- C3-C4-C10: 115.9
- C5-C4-C10: 104.7
- C4-C5-O6: 127.3
- C4-C5-N7: 107.2
- O6-C5-N7: 125.5
- C5-N7-C8: 114.5
- N7-C8-O9: 125.6
- N7-C8-C10: 106.6
- O9-C8-C10: 127.8
- C8-C10-O11: 113.4
- C8-C10-C4: 104.4

### CCO[C@@H](Nc1ccc2nc[nH]c2c1)c1cc(NO)c(C)nn1

bond: length (Å)
- C1-C2: 1.508
- C2-O3: 1.422
- O3-C4: 1.399
- C4-N5: 1.461
- N5-C6: 1.416
- C6:C7: 1.413
- C7:C8: 1.383
- C8:C9: 1.396
- C9:N10: 1.389
- N10:C11: 1.303
- C11:N12: 1.372
- N12:C13: 1.377
- C13:C14: 1.392
- C4-C15: 1.513
- C15:C16: 1.391
- C16:C17: 1.377
- C17-N18: 1.398
- N18-O19: 1.415
- C17:C20: 1.409
- C20-C21: 1.496
- C20:N22: 1.327
- N22:N23: 1.333
- C14:C6: 1.389
- N23:C15: 1.328
- C13:C9: 1.402
- C1-H24: 1.088
- C1-H25: 1.089
- C1-H26: 1.089
- C2-H27: 1.091
- C2-H28: 1.096
- C4-H29: 1.095
- N5-H30: 1.010
- C7-H31: 1.079
- C8-H32: 1.080
- C11-H33: 1.077
- N12-H34: 1.002
- C14-H35: 1.082
- C16-H36: 1.077
- N18-H37: 1.012
- O19-H38: 0.960
- C21-H39: 1.091
- C21-H40: 1.085
- C21-H41: 1.093

angle: value (degrees)
- C1-C2-O3: 107.7
- C2-O3-C4: 113.2
- O3-C4-N5: 112.5
- O3-C4-C15: 108.2
- N5-C4-C15: 112.1
- C4-N5-C6: 117.6
- N5-C6-C7: 119.5
- N5-C6-C14: 119.7
- C7-C6-C14: 120.7
- C6-C7-C8: 121.5
- C7-C8-C9: 118.4
- C8-C9-N10: 130.1
- C8-C9-C13: 119.4
- N10-C9-C13: 110.5